## Enthalpies of homolysis, computed (isolated molecules, 298.15 K, ±2 kJ/mol)

### N#Cc1ncc(N)nn1

{"bond": "N-H", "radicals_formed": "N#Cc1ncc([NH])nn1 + [H] (hydrogen atom)", "enthalpy_of_homolysis_kj_per_mol": 413.0}
{"bond": "C-H", "radicals_formed": "N#Cc1n[c]c(N)nn1 + [H] (hydrogen atom)", "enthalpy_of_homolysis_kj_per_mol": 435.7}
{"bond": "C-N", "radicals_formed": "N#Cc1nc[c]nn1 + [NH2] (amino radical)", "enthalpy_of_homolysis_kj_per_mol": 459.1}
{"bond": "C-C", "radicals_formed": "[C]#N + Nc1cn[c]nn1", "enthalpy_of_homolysis_kj_per_mol": 532.7}

### N#Cc1nccnc1N

{"bond": "N-H", "radicals_formed": "N#Cc1nccnc1[NH] + [H] (hydrogen atom)", "enthalpy_of_homolysis_kj_per_mol": 418.0}
{"bond": "C-H", "radicals_formed": "N#Cc1nc[c]nc1N + [H] (hydrogen atom)", "enthalpy_of_homolysis_kj_per_mol": 452.0}
{"bond": "C-N", "radicals_formed": "N#Cc1[c]nccn1 + [NH2] (amino radical)", "enthalpy_of_homolysis_kj_per_mol": 458.6}
{"bond": "C-H", "radicals_formed": "N#Cc1n[c]cnc1N + [H] (hydrogen atom)", "enthalpy_of_homolysis_kj_per_mol": 460.6}
{"bond": "C-C", "radicals_formed": "[C]#N + Nc1[c]nccn1", "enthalpy_of_homolysis_kj_per_mol": 526.9}

### N#Cc1nccnn1

{"bond": "C-H", "radicals_formed": "N#Cc1n[c]cnn1 + [H] (hydrogen atom)", "enthalpy_of_homolysis_kj_per_mol": 446.4}
{"bond": "C-H", "radicals_formed": "N#Cc1nc[c]nn1 + [H] (hydrogen atom)", "enthalpy_of_homolysis_kj_per_mol": 462.0}
{"bond": "C-C", "radicals_formed": "[C]#N + [c]1nccnn1", "enthalpy_of_homolysis_kj_per_mol": 519.8}